Calculated bond strengths (gas phase, 298.15 K, some bonds left out, machine-learned potential, ±0.6 kcal/mol)

CCCOC(=O)c1cccc(O)c1:

| bond | radicals formed | bond dissociation enthalpy (kcal/mol) |
| --- | --- | --- |
| C-H | CCCOC(=O)c1[c]ccc(O)c1 + hydrogen atom ([H]) | 114.6 |
| C-H | CCCOC(=O)c1[c]c(O)ccc1 + hydrogen atom ([H]) | 114.6 |
| C-H | CCCOC(=O)c1cc[c]c(O)c1 + hydrogen atom ([H]) | 113.9 |
| C-H | CCCOC(=O)c1c[c]cc(O)c1 + hydrogen atom ([H]) | 113.0 |
| C-O | CCCOC(=O)c1c[c]ccc1 + hydroxyl radical ([OH]) | 111.9 |
| C-C | CCCO[C]=O + Oc1c[c]ccc1 | 107.6 |
| C-H | [CH2]CCOC(=O)c1cccc(O)c1 + hydrogen atom ([H]) | 101.9 |
| C-O | CCC[O] + O=[C]c1cccc(O)c1 | 100.7 |
| C-H | C[CH]COC(=O)c1cccc(O)c1 + hydrogen atom ([H]) | 99.5 |
| C-H | CC[CH]OC(=O)c1cccc(O)c1 + hydrogen atom ([H]) | 98.0 |
| C-C | methyl radical ([CH3]) + [CH2]COC(=O)c1cccc(O)c1 | 91.0 |
| C-O | [CH2]CC + [O]C(=O)c1cccc(O)c1 | 90.2 |
| C-C | ethyl radical ([CH2]C) + [CH2]OC(=O)c1cccc(O)c1 | 89.2 |
| O-H | CCCOC(=O)c1cccc([O])c1 + hydrogen atom ([H]) | 88.8 |

CSc1ccnc(S)n1:

| bond | radicals formed | bond dissociation enthalpy (kcal/mol) |
| --- | --- | --- |
| C-H | CSc1[c]cnc(S)n1 + hydrogen atom ([H]) | 115.5 |
| C-H | CSc1c[c]nc(S)n1 + hydrogen atom ([H]) | 107.6 |
| C-H | [CH2]Sc1ccnc(S)n1 + hydrogen atom ([H]) | 95.4 |
| S-H | CSc1ccnc([S])n1 + hydrogen atom ([H]) | 89.6 |
| C-S | CSc1ccn[c]n1 + sulfanyl radical ([SH]) | 87.2 |
| C-S | C[S] + Sc1n[c]ccn1 | 85.7 |
| C-S | methyl radical ([CH3]) + [S]c1ccnc(S)n1 | 77.8 |

C=CCC(F)Cl:

| bond | radicals formed | bond dissociation enthalpy (kcal/mol) |
| --- | --- | --- |
| C-F | C=CC[CH]Cl + fluorine atom ([F]) | 112.4 |
| C-H | [CH]=CCC(F)Cl + hydrogen atom ([H]) | 111.3 |
| C-H | C=[C]CC(F)Cl + hydrogen atom ([H]) | 109.0 |
| C-C | vinyl radical ([CH]=C) + [CH2]C(F)Cl | 101.3 |
| C-H | C=CC[C](F)Cl + hydrogen atom ([H]) | 98.6 |
| C-H | C=C[CH]C(F)Cl + hydrogen atom ([H]) | 87.6 |
| C-Cl | C=CC[CH]F + chlorine atom ([Cl]) | 86.0 |
| C-C | allyl radical ([CH2]C=C) + F[CH]Cl | 77.6 |

CC(C)(CCO)Cc1ccccc1:

| bond | radicals formed | bond dissociation enthalpy (kcal/mol) |
| --- | --- | --- |
| C-H | CC(C)(CCO)Cc1cc[c]cc1 + hydrogen atom ([H]) | 112.3 |
| C-H | CC(C)(CCO)Cc1[c]cccc1 + hydrogen atom ([H]) | 112.1 |
| C-H | CC(C)(CCO)Cc1c[c]ccc1 + hydrogen atom ([H]) | 111.8 |
| O-H | CC(C)(CC[O])Cc1ccccc1 + hydrogen atom ([H]) | 104.0 |
| C-C | [CH2]C(C)(C)CCO + phenyl radical ([c]1ccccc1) | 102.9 |
| C-H | [CH2]C(C)(CCO)Cc1ccccc1 + hydrogen atom ([H]) | 101.7 |
| C-H | CC(C)([CH]CO)Cc1ccccc1 + hydrogen atom ([H]) | 98.8 |
| C-H | CC(C)(C[CH]O)Cc1ccccc1 + hydrogen atom ([H]) | 93.6 |
| C-O | [CH2]CC(C)(C)Cc1ccccc1 + hydroxyl radical ([OH]) | 92.6 |
| C-H | CC(C)([CH]c1ccccc1)CCO + hydrogen atom ([H]) | 90.8 |
| C-C | methyl radical ([CH3]) + C[C](CCO)Cc1ccccc1 | 85.7 |
| C-C | [CH2]C(C)(C)Cc1ccccc1 + [CH2]O | 85.3 |
| C-C | C[C](C)Cc1ccccc1 + [CH2]CO | 85.2 |
| C-C | C[C](C)CCO + benzyl radical ([CH2]c1ccccc1) | 73.8 |

C#Cc1ccc2cccc(F)c2c1:

| bond | radicals formed | bond dissociation enthalpy (kcal/mol) |
| --- | --- | --- |
| C-C | [C]#C + Fc1cccc2cc[c]cc12 | 139.9 |
| C-H | [C]#Cc1ccc2cccc(F)c2c1 + hydrogen atom ([H]) | 130.6 |
| C-F | C#Cc1ccc2ccc[c]c2c1 + fluorine atom ([F]) | 126.5 |
| C-H | C#Cc1ccc2cc[c]c(F)c2c1 + hydrogen atom ([H]) | 115.6 |
| C-H | C#Cc1[c]c2c(F)cccc2cc1 + hydrogen atom ([H]) | 115.4 |
| C-H | C#Cc1[c]cc2cccc(F)c2c1 + hydrogen atom ([H]) | 114.2 |
| C-H | C#Cc1ccc2[c]ccc(F)c2c1 + hydrogen atom ([H]) | 114.1 |
| C-H | C#Cc1c[c]c2cccc(F)c2c1 + hydrogen atom ([H]) | 113.5 |
| C-H | C#Cc1ccc2c[c]cc(F)c2c1 + hydrogen atom ([H]) | 113.2 |

CC(=O)OOC(=O)Cc1ccncc1:

| bond | radicals formed | bond dissociation enthalpy (kcal/mol) |
| --- | --- | --- |
| C-H | CC(=O)OOC(=O)Cc1[c]cncc1 + hydrogen atom ([H]) | 113.2 |
| C-H | CC(=O)OOC(=O)Cc1c[c]ncc1 + hydrogen atom ([H]) | 107.3 |
| C-H | [CH2]C(=O)OOC(=O)Cc1ccncc1 + hydrogen atom ([H]) | 99.7 |
| C-C | [CH2]C(=O)OOC(C)=O + [c]1ccncc1 | 98.3 |
| C-O | acetyl radical (C[C]=O) + [O]OC(=O)Cc1ccncc1 | 86.7 |
| C-H | CC(=O)OOC(=O)[CH]c1ccncc1 + hydrogen atom ([H]) | 86.6 |
| C-O | CC(=O)O[O] + O=[C]Cc1ccncc1 | 85.5 |
| O-O | CC([O])=O + [O]C(=O)Cc1ccncc1 | 35.5 |

C=C(C)CNC(=O)C(N)c1cccs1:

| bond | radicals formed | bond dissociation enthalpy (kcal/mol) |
| --- | --- | --- |
| C-H | C=C(C)CNC(=O)C(N)c1cc[c]s1 + hydrogen atom ([H]) | 117.5 |
| C-H | C=C(C)CNC(=O)C(N)c1[c]ccs1 + hydrogen atom ([H]) | 116.2 |
| C-H | C=C(C)CNC(=O)C(N)c1c[c]cs1 + hydrogen atom ([H]) | 115.4 |
| C-H | [CH]=C(C)CNC(=O)C(N)c1cccs1 + hydrogen atom ([H]) | 112.2 |
| N-H | C=C(C)C[N]C(=O)C(N)c1cccs1 + hydrogen atom ([H]) | 110.3 |
| C-C | C=[C]CNC(=O)C(N)c1cccs1 + methyl radical ([CH3]) | 102.6 |
| N-H | C=C(C)CNC(=O)C([NH])c1cccs1 + hydrogen atom ([H]) | 101.9 |
| C-N | C=C(C)C[NH] + NC([C]=O)c1cccs1 | 101.1 |
| C-C | C=C(C)CNC(=O)[CH]N + [c]1cccs1 | 96.2 |
| C-C | C=[C]C + [CH2]NC(=O)C(N)c1cccs1 | 93.1 |
| C-H | [CH2]C(=C)CNC(=O)C(N)c1cccs1 + hydrogen atom ([H]) | 89.6 |
| C-N | [CH2]C(=C)C + [NH]C(=O)C(N)c1cccs1 | 85.5 |
| C-H | C=C(C)[CH]NC(=O)C(N)c1cccs1 + hydrogen atom ([H]) | 82.3 |
| C-H | C=C(C)CNC(=O)[C](N)c1cccs1 + hydrogen atom ([H]) | 75.5 |
| C-N | C=C(C)CNC(=O)[CH]c1cccs1 + amino radical ([NH2]) | 73.3 |
| C-C | C=C(C)CN[C]=O + N[CH]c1cccs1 | 69.3 |

CCNc1cccc(C(C)=O)c1:

| bond | radicals formed | bond dissociation enthalpy (kcal/mol) |
| --- | --- | --- |
| C-H | CCNc1[c]ccc(C(C)=O)c1 + hydrogen atom ([H]) | 112.9 |
| C-H | CCNc1cc[c]c(C(C)=O)c1 + hydrogen atom ([H]) | 112.9 |
| C-H | CCNc1c[c]cc(C(C)=O)c1 + hydrogen atom ([H]) | 112.5 |
| C-H | CCNc1[c]c(C(C)=O)ccc1 + hydrogen atom ([H]) | 112.4 |
| C-H | [CH2]CNc1cccc(C(C)=O)c1 + hydrogen atom ([H]) | 102.0 |
| C-N | CC[NH] + CC(=O)c1c[c]ccc1 | 101.2 |
| C-C | CCNc1c[c]ccc1 + acetyl radical (C[C]=O) | 98.2 |
| C-H | [CH2]C(=O)c1cccc(NCC)c1 + hydrogen atom ([H]) | 96.6 |
| C-H | C[CH]Nc1cccc(C(C)=O)c1 + hydrogen atom ([H]) | 91.2 |
| N-H | CC[N]c1cccc(C(C)=O)c1 + hydrogen atom ([H]) | 89.1 |
| C-C | CCNc1cccc([C]=O)c1 + methyl radical ([CH3]) | 84.8 |
| C-C | methyl radical ([CH3]) + [CH2]Nc1cccc(C(C)=O)c1 | 81.4 |
| C-N | ethyl radical ([CH2]C) + CC(=O)c1cccc([NH])c1 | 73.9 |